**Conformers of CP(C)[SiH2]Cc1ccc(F)cc1, computed (isolated molecules, atoms numbered as in the SMILES, hydrogens last, from a machine-learned potential, ±0.4 kJ/mol)**

conformer	shape	ΔE (kJ/mol)
1	C1-P2-Si4-C5 174°; P2-Si4-C5-C6 51°; Si4-C5-C6-C7 -97°	0.00
2	C1-P2-Si4-C5 -41°; P2-Si4-C5-C6 -57°; Si4-C5-C6-C7 -65°	5.28
3	C1-P2-Si4-C5 -72°; P2-Si4-C5-C6 -179°; Si4-C5-C6-C7 -90°	6.75
4	C1-P2-Si4-C5 171°; P2-Si4-C5-C6 66°; Si4-C5-C6-C7 -89°	6.79
5	C1-P2-Si4-C5 -50°; P2-Si4-C5-C6 -180°; Si4-C5-C6-C7 89°	7.70